## Proton affinities (computed, isolated molecules, 298.15 K, ±0.5 kcal/mol)

### CC(=O)c1cccc(N(C)C)c1

ion formed: atom; proton affinity (kcal/mol)
- CC(=O)c1cccc([NH+](C)C)c1: N; 223.3
- CC(=[OH+])c1cccc(N(C)C)c1: O; 211.1

### CC(=O)c1cccc(N)c1

- CC(=[OH+])c1cccc(N)c1: O; 208.7
- CC(=O)c1cccc([NH3+])c1: N; 208.2

### CC(=O)c1cccc(O)c1

- CC(=[OH+])c1cccc(O)c1: O; 204.6
- CC(=O)c1cccc([OH2+])c1: O; 175.8

### CC(C)(C)c1cccc(C=O)c1

- CC(C)(C)c1cccc(C=[OH+])c1: O; 203.7

### CC(C)(C)c1cccc(N)c1

- CC(C)(C)c1cccc([NH3+])c1: N; 213.6